Enthalpies of isomers of C6H11NO, computed (isolated molecules, 298.15 K, ±0.8 kJ/mol)

isomer: ΔH relative to the lowest isomer listed (kJ/mol)
C1C[C@H]2CO[C@H]2CN1: 0
C1C[C@H]2CO[C@@H]2CN1: 45